**Calculated enthalpies of homolysis (isolated molecules, 298.15 K, some bonds left out, machine-learned potential, ±2 kJ/mol)**

CC(C)(C)CN=CCC(F)(F)F

bond,radicals formed,enthalpy of homolysis (kJ/mol)
C-C,[CH3] + C[C](C)CN=CCC(F)(F)F,369.4
C-C,C[C](C)C + [CH2]N=CCC(F)(F)F,319.9
C-N,[CH2]C(C)(C)C + [N]=CCC(F)(F)F,328.4
C-C,[CH]=NCC(C)(C)C + [CH2]C(F)(F)F,385.3
C-C,[CH2]C=NCC(C)(C)C + F[C](F)F,372.0
C-F,CC(C)(C)CN=CC[C](F)F + [F],533.6
C-H,[CH2]C(C)(C)CN=CCC(F)(F)F + [H],429.0
C-H,CC(C)(C)[CH]N=CCC(F)(F)F + [H],364.7
C-H,CC(C)(C)CN=[C]CC(F)(F)F + [H],410.0
C-H,CC(C)(C)CN=C[CH]C(F)(F)F + [H],385.6

CNC(C(CSc1ccccc1)c1cnc2c(c1)OCO2)N(C)C

bond,radicals formed,enthalpy of homolysis (kJ/mol)
C-N,[CH3] + CN(C)C([NH])C(CSc1ccccc1)c1cnc2c(c1)OCO2,337.3
C-N,C[NH] + CN(C)[CH]C(CSc1ccccc1)c1cnc2c(c1)OCO2,324.5
C-C,CN[CH]N(C)C + [CH](CSc1ccccc1)c1cnc2c(c1)OCO2,286.7
C-S,CNC(C(C[S])c1cnc2c(c1)OCO2)N(C)C + [c]1ccccc1,353.3
C-C,CNC([CH]CSc1ccccc1)N(C)C + [c]1cnc2c(c1)OCO2,429.7
C-N,CN[CH]C(CSc1ccccc1)c1cnc2c(c1)OCO2 + C[N]C,302.8
C-N,C[N]C(NC)C(CSc1ccccc1)c1cnc2c(c1)OCO2 + [CH3],323.4
C-H,[CH2]NC(C(CSc1ccccc1)c1cnc2c(c1)OCO2)N(C)C + [H],383.1
N-H,C[N]C(C(CSc1ccccc1)c1cnc2c(c1)OCO2)N(C)C + [H],398.2
C-H,CN[C](C(CSc1ccccc1)c1cnc2c(c1)OCO2)N(C)C + [H],385.7
C-H,CNC([C](CSc1ccccc1)c1cnc2c(c1)OCO2)N(C)C + [H],374.1
C-H,CNC(C([CH]Sc1ccccc1)c1cnc2c(c1)OCO2)N(C)C + [H],391.4
C-H,CNC(C(CSc1[c]cccc1)c1cnc2c(c1)OCO2)N(C)C + [H],466.1
C-H,CNC(C(CSc1c[c]ccc1)c1cnc2c(c1)OCO2)N(C)C + [H],471.9
C-H,CNC(C(CSc1cc[c]cc1)c1cnc2c(c1)OCO2)N(C)C + [H],473.2
C-H,CNC(C(CSc1ccccc1)c1[c]nc2c(c1)OCO2)N(C)C + [H],458.5
C-H,CNC(C(CSc1ccccc1)c1[c]c2c(nc1)OCO2)N(C)C + [H],476.3
C-H,CNC(C(CSc1ccccc1)c1cnc2c(c1)O[CH]O2)N(C)C + [H],391.6
C-H,[CH2]N(C)C(NC)C(CSc1ccccc1)c1cnc2c(c1)OCO2 + [H],387.3

C#CC1CCC(SC)CCN1

bond,radicals formed,enthalpy of homolysis (kJ/mol)
C-C,[C]#C + CSC1CC[CH]NCC1,480.3
C-S,C#CC1CC[CH]CCN1 + C[S],291.6
C-S,C#CC1CCC([S])CCN1 + [CH3],306.6
C-H,[C]#CC1CCC(SC)CCN1 + [H],550.8
C-H,C#C[C]1CCC(SC)CCN1 + [H],327.0
C-H,C#CC1[CH]CC(SC)CCN1 + [H],403.9
C-H,C#CC1C[CH]C(SC)CCN1 + [H],399.0
C-H,C#CC1CC[C](SC)CCN1 + [H],376.7
C-H,C#CC1CCC(S[CH2])CCN1 + [H],395.6
C-H,C#CC1CCC(SC)[CH]CN1 + [H],409.7
C-H,C#CC1CCC(SC)C[CH]N1 + [H],379.7
N-H,C#CC1CCC(SC)CC[N]1 + [H],400.8

CN(C)CC(=O)C=CCCl

bond,radicals formed,enthalpy of homolysis (kJ/mol)
C-N,[CH3] + C[N]CC(=O)C=CCCl,332.5
C-N,C[N]C + [CH2]C(=O)C=CCCl,303.3
C-C,[CH2]N(C)C + O=[C]C=CCCl,313.8
C-C,CN(C)C[C]=O + [CH]=CCCl,397.5
C-C,[CH]=CC(=O)CN(C)C + [CH2]Cl,414.5
C-Cl,[CH2]C=CC(=O)CN(C)C + [Cl],273.7
C-H,[CH2]N(C)CC(=O)C=CCCl + [H],390.3
C-H,CN(C)[CH]C(=O)C=CCCl + [H],315.2
C-H,CN(C)CC(=O)[C]=CCCl + [H],457.9
C-H,CN(C)CC(=O)C=[C]CCl + [H],448.6
C-H,CN(C)CC(=O)C=C[CH]Cl + [H],335.4

CC(C)(C)c1cc2cccc(CN)c2[nH]1

bond,radicals formed,enthalpy of homolysis (kJ/mol)
C-C,[CH3] + C[C](C)c1cc2cccc(CN)c2[nH]1,308.8
C-C,C[C](C)C + NCc1cccc2c[c][nH]c12,449.7
C-C,CC(C)(C)c1cc2ccc[c]c2[nH]1 + [CH2]N,417.0
C-N,[CH2]c1cccc2cc(C(C)(C)C)[nH]c12 + [NH2],315.7
C-H,[CH2]C(C)(C)c1cc2cccc(CN)c2[nH]1 + [H],430.9
C-H,CC(C)(C)c1[c]c2cccc(CN)c2[nH]1 + [H],498.6
C-H,CC(C)(C)c1cc2[c]ccc(CN)c2[nH]1 + [H],472.5
C-H,CC(C)(C)c1cc2c[c]cc(CN)c2[nH]1 + [H],472.2
C-H,CC(C)(C)c1cc2cc[c]c(CN)c2[nH]1 + [H],472.3
C-H,CC(C)(C)c1cc2cccc([CH]N)c2[nH]1 + [H],351.3
N-H,CC(C)(C)c1cc2cccc(C[NH])c2[nH]1 + [H],420.7
N-H,CC(C)(C)C1=Cc2cccc(CN)c2[N]1 + [H],388.0

COC1CC(C(F)(F)F)OC1=O

bond,radicals formed,enthalpy of homolysis (kJ/mol)
C-O,[CH3] + [O]C1CC(C(F)(F)F)OC1=O,361.2
C-O,C[O] + O=C1[CH]CC(C(F)(F)F)O1,331.4
C-C,COC1C[CH]OC1=O + F[C](F)F,400.7
C-F,COC1CC([C](F)F)OC1=O + [F],530.5
C-H,[CH2]OC1CC(C(F)(F)F)OC1=O + [H],410.6
C-H,CO[C]1CC(C(F)(F)F)OC1=O + [H],359.2
C-H,COC1[CH]C(C(F)(F)F)OC1=O + [H],423.9
C-H,COC1C[C](C(F)(F)F)OC1=O + [H],413.6